Conformers of CS[C@H]1CCCS[C@@H]1C(C)(C)C (computed, isolated molecules, atoms numbered as in the SMILES, hydrogens last, from a machine-learned potential, ±0.1 kcal/mol):

conformer,shape,relative energy (kcal/mol)
1,C1-S2-C3-C4 62°; S7-C8-C9-C10 169°,0.00
2,C1-S2-C3-C4 153°; S7-C8-C9-C10 -179°; S2 on C3 axial; C9 on C8 axial,0.18
3,C1-S2-C3-C4 -60°; S7-C8-C9-C10 -81°; S2 on C3 equatorial; C9 on C8 equatorial,0.27
4,C1-S2-C3-C4 74°; S7-C8-C9-C10 -82°; S2 on C3 equatorial; C9 on C8 equatorial,0.58
5,C1-S2-C3-C4 -63°; S7-C8-C9-C10 55°,2.11